Isomers, computed (gas phase, 298.15 K)

**C5H9NO2Si (±0.018 eV)**

isomer,ΔH relative to the lowest isomer listed (eV)
CC(=O)O[C@@H](C#N)C[SiH3],0.000
O=[N+]([O-])/C=C(\[SiH3])C1CC1,3.981

**C5H5F3O3S (±0.01 eV)**

isomer,ΔH relative to the lowest isomer listed (eV)
O=C(/C=C\S)OCOC(F)(F)F,0.000
O=C(/C=C/S)OCOC(F)(F)F,0.061

**C10H10N2S (±0.02 eV)**

isomer,ΔH relative to the lowest isomer listed (eV)
c1ccc(CCc2nncs2)cc1,0.838
C=Cc1cc(SC)cc2[nH]cnc12,0.475
c1ccc(NCc2ccsn2)cc1,0.554
c1nc2c(c3nscc13)CCCC2,0.157
C[C@@H](c1ccccc1)c1cnsn1,0.292
C[C@@H](c1cccnn1)c1cccs1,1.473
c1nc2csnc2c2c1CCCC2,0.144
c1cc2cnsc2c2c1CCNC2,0.204
C[C@@H](c1ccccc1)c1csnn1,1.052
CN(c1ccccc1)c1cncs1,0.918
c1cc2sncc2c2c1CCCN2,0.000
C#Cc1nc2c(cc1NC)CCS2,2.003

**C14H24N4O3 (±0.013 eV)**

isomer,ΔH relative to the lowest isomer listed (eV)
CC(=O)N[C@@H]1C[C@@H]2[C@H](CC[C@H]2NC(C)=O)[C@H](C(=O)NN)C1,0.000
CC(=O)N[C@@H]1C[C@@H]2[C@@H](CC[C@H]2NC(C)=O)[C@@H](C(=O)NN)C1,0.041
CC(=O)N[C@@H]1C[C@H]2[C@@H](CC[C@H]2NC(C)=O)[C@@H](C(=O)NN)C1,0.129
CC(=O)N[C@@H]1C[C@@H]2[C@@H](CC[C@@H]2NC(C)=O)[C@H](C(=O)NN)C1,0.071

**C10H16O (±0.009 eV)**

isomer,ΔH relative to the lowest isomer listed (eV)
CC(C)[C@@H]1CCC=C1[C@H]1CO1,0.000
CC(C)[C@@H]1CCC=C1[C@@H]1CO1,0.022

**C7H11ClOS (±0.009 eV)**

isomer,ΔH relative to the lowest isomer listed (eV)
C[S@@](=O)C1=CCC[C@H]1CCl,0.002
C[S@@](=O)C1=CCC[C@@H]1CCl,0.000

**C9H17NO2 (±0.01 eV)**

isomer,ΔH relative to the lowest isomer listed (eV)
CC(=O)NC/C(O)=C\C(C)(C)C,0.184
CC(=O)NC/C(O)=C/C(C)(C)C,0.000

**C10H8F4O2 (±0.011 eV)**

isomer,ΔH relative to the lowest isomer listed (eV)
O/C(=C/c1ccc(F)cc1)COC(F)(F)F,0.096
O/C(=C\c1ccc(F)cc1)COC(F)(F)F,0.000